# Conformers of C#C[C@@H]1C[C@@H]2[C@@H]1[C@@H](C#C)N([P@@](C)[C@H](/C=N/O)[C@@H](F)CO)CN2C, calculated (gas phase, atoms numbered as in the SMILES, hydrogens last, ±0.1 kcal/mol)

conformer	shape	energy above the lowest (kcal/mol)
1	C7-N10-P11-C12 133°; N10-P11-C13-C14 176°; P11-C13-C14-N15 109°; C14-N15-O16-H37 -179°; P11-C13-C17-F18 54°; C4 on C5 equatorial; C3 on C6 equatorial; C8 on C7 axial; P11 on N10 equatorial; C23 on N22 equatorial	0.00
2	C7-N10-P11-C12 113°; N10-P11-C13-C14 -153°; P11-C13-C14-N15 109°; C14-N15-O16-H37 -177°; P11-C13-C17-F18 -180°; C4 on C5 equatorial; C3 on C6 equatorial; C8 on C7 axial; P11 on N10 equatorial; C23 on N22 equatorial	1.22
3	C7-N10-P11-C12 138°; N10-P11-C13-C14 37°; P11-C13-C14-N15 97°; C14-N15-O16-H37 -178°; P11-C13-C17-F18 65°; C4 on C5 equatorial; C3 on C6 equatorial; C8 on C7 axial; P11 on N10 equatorial; C23 on N22 equatorial	1.54
4	C7-N10-P11-C12 -35°; N10-P11-C13-C14 -65°; P11-C13-C14-N15 109°; C14-N15-O16-H37 175°; P11-C13-C17-F18 72°; C4 on C5 equatorial; C3 on C6 equatorial; C8 on C7 axial; P11 on N10 axial; C23 on N22 equatorial	3.54
5	C7-N10-P11-C12 138°; N10-P11-C13-C14 63°; P11-C13-C14-N15 79°; C14-N15-O16-H37 -178°; P11-C13-C17-F18 178°; C4 on C5 equatorial; C3 on C6 equatorial; C8 on C7 axial; P11 on N10 axial; C23 on N22 equatorial	4.34